Bond strengths (calculated, gas phase, 298.15 K, some bonds left out, machine-learned potential, ±0.02 eV)

CC(C)(C)c1ccc2ccc(CO)cc2n1

bond: radicals formed | bond dissociation enthalpy (eV)
C-H: CC(C)(C)c1ccc2ccc(CO)[c]c2n1 + [H] | 4.980
C-H: CC(C)(C)c1ccc2c[c]c(CO)cc2n1 + [H] | 4.935
C-H: CC(C)(C)c1ccc2[c]cc(CO)cc2n1 + [H] | 4.886
C-H: CC(C)(C)c1c[c]c2ccc(CO)cc2n1 + [H] | 4.860
C-H: CC(C)(C)c1[c]cc2ccc(CO)cc2n1 + [H] | 4.845
O-H: CC(C)(C)c1ccc2ccc(C[O])cc2n1 + [H] | 4.569
C-H: [CH2]C(C)(C)c1ccc2ccc(CO)cc2n1 + [H] | 4.419
C-C: CC(C)(C)c1ccc2cc[c]cc2n1 + [CH2]O | 4.319
C-C: C[C](C)C + OCc1ccc2cc[c]nc2c1 | 4.115
C-H: CC(C)(C)c1ccc2ccc([CH]O)cc2n1 + [H] | 3.578
C-O: [CH2]c1ccc2ccc(C(C)(C)C)nc2c1 + [OH] | 3.509
C-C: [CH3] + C[C](C)c1ccc2ccc(CO)cc2n1 | 3.263

C#CCCC(=O)OCS

C-H: [C]#CCCC(=O)OCS + [H] | 5.786
C-C: [C]#C + [CH2]CC(=O)OCS | 5.418
C-O: C#CCC[C]=O + [O]CS | 4.320
C-H: C#CCCC(=O)O[CH]S + [H] | 4.202
C-H: C#CC[CH]C(=O)OCS + [H] | 4.129
C-C: C#CC[CH2] + O=[C]OCS | 4.129
C-H: C#C[CH]CC(=O)OCS + [H] | 3.887
S-H: C#CCCC(=O)OC[S] + [H] | 3.808
C-O: C#CCCC([O])=O + [CH2]S | 3.646
C-C: C#C[CH2] + [CH2]C(=O)OCS | 3.253
C-S: C#CCCC(=O)O[CH2] + [SH] | 3.232

C#CCC=C

C-H: [C]#CCC=C + [H] | 5.783
C-H: [CH]=CCC#C + [H] | 4.859
C-C: [C]#C + [CH2]C=C | 4.777
C-H: C#CC[C]=C + [H] | 4.736
C-C: C#C[CH2] + [CH]=C | 3.868
C-H: C#C[CH]C=C + [H] | 3.425

COCC(O)C(=O)CC#N

C-C: [CH2]C(=O)C(O)COC + [C]#N | 4.835
O-H: COCC([O])C(=O)CC#N + [H] | 4.717
C-H: [CH2]OCC(O)C(=O)CC#N + [H] | 4.194
C-H: CO[CH]C(O)C(=O)CC#N + [H] | 4.123
C-H: COCC(O)C(=O)[CH]C#N + [H] | 3.919
C-O: COC[CH]C(=O)CC#N + [OH] | 3.843
C-O: C[O] + [CH2]C(O)C(=O)CC#N | 3.748
C-O: [CH3] + N#CCC(=O)C(O)C[O] | 3.685
C-C: COC[CH]O + N#CC[C]=O | 3.572
C-H: COC[C](O)C(=O)CC#N + [H] | 3.415
C-C: COCC(O)[C]=O + [CH2]C#N | 3.315
C-C: [CH2]OC + N#CCC(=O)[CH]O | 2.933

C=CCC1C(=O)NC(=O)C1CC(=O)O

N-H: C=CCC1C(=O)[N]C(=O)C1CC(=O)O + [H] | 5.304
O-H: C=CCC1C(=O)NC(=O)C1CC([O])=O + [H] | 4.833
C-H: [CH]=CCC1C(=O)NC(=O)C1CC(=O)O + [H] | 4.823
C-O: C=CCC1C(=O)NC(=O)C1C[C]=O + [OH] | 4.797
C-H: C=[C]CC1C(=O)NC(=O)C1CC(=O)O + [H] | 4.688
C-C: [CH]=C + [CH2]C1C(=O)NC(=O)C1CC(=O)O | 4.422
C-H: C=CCC1C(=O)NC(=O)C1[CH]C(=O)O + [H] | 4.177
C-C: [CH2]C1C(=O)NC(=O)C1CC=C + O=[C]O | 4.095
C-H: C=CCC1[C](CC(=O)O)C(=O)NC1=O + [H] | 4.005
C-H: C=CC[C]1C(=O)NC(=O)C1CC(=O)O + [H] | 3.982
C-H: C=C[CH]C1C(=O)NC(=O)C1CC(=O)O + [H] | 3.790
C-C: C=CCC1[CH]C(=O)NC1=O + [CH2]C(=O)O | 3.588
C-C: [CH2]C=C + O=C(O)CC1[CH]C(=O)NC1=O | 3.122

CC(C)(C)C(O)C(=O)OCC(=O)O

O-H: CC(C)(C)C(O)C(=O)OCC([O])=O + [H] | 4.852
C-O: CC(C)(C)C(O)C(=O)OC[C]=O + [OH] | 4.754
O-H: CC(C)(C)C([O])C(=O)OCC(=O)O + [H] | 4.740
C-H: [CH2]C(C)(C)C(O)C(=O)OCC(=O)O + [H] | 4.437
C-O: CC(C)(C)C(O)[C]=O + [O]CC(=O)O | 4.412
C-H: CC(C)(C)C(O)C(=O)O[CH]C(=O)O + [H] | 4.095
C-C: CC(C)(C)[CH]O + O=[C]OCC(=O)O | 4.012
C-C: [CH2]OC(=O)C(O)C(C)(C)C + O=[C]O | 3.939
C-O: CC(C)(C)[CH]C(=O)OCC(=O)O + [OH] | 3.934
C-C: [CH3] + C[C](C)C(O)C(=O)OCC(=O)O | 3.807
C-H: CC(C)(C)[C](O)C(=O)OCC(=O)O + [H] | 3.753
C-C: C[C](C)C + O=C(O)COC(=O)[CH]O | 3.179

O=C(Nc1ccc2cccnc2c1)c1cnc[nH]1

C-H: O=C(Nc1ccc2cccnc2c1)c1cn[c][nH]1 + [H] | 5.097
C-H: O=C(Nc1ccc2cccnc2c1)c1[c]nc[nH]1 + [H] | 5.037
C-H: O=C(Nc1[c]c2ncccc2cc1)c1cnc[nH]1 + [H] | 5.013
C-H: O=C(Nc1ccc2c[c]cnc2c1)c1cnc[nH]1 + [H] | 4.923
C-H: O=C(Nc1[c]cc2cccnc2c1)c1cnc[nH]1 + [H] | 4.921
C-H: O=C(Nc1c[c]c2cccnc2c1)c1cnc[nH]1 + [H] | 4.897
C-H: O=C(Nc1ccc2[c]ccnc2c1)c1cnc[nH]1 + [H] | 4.877
C-C: O=[C]Nc1ccc2cccnc2c1 + [c]1cnc[nH]1 | 4.872
C-N: [NH]C(=O)c1cnc[nH]1 + [c]1ccc2cccnc2c1 | 4.775
C-H: O=C(Nc1ccc2cc[c]nc2c1)c1cnc[nH]1 + [H] | 4.605
N-H: O=C([N]c1ccc2cccnc2c1)c1cnc[nH]1 + [H] | 4.215
N-H: O=C(Nc1ccc2cccnc2c1)C1=CN=C[N]1 + [H] | 4.153
C-N: O=[C]c1cnc[nH]1 + [NH]c1ccc2cccnc2c1 | 3.670

O=C(Cn1nnnc1N=CC1CCNCS1)c1ccnnc1

C-H: O=C(Cn1nnnc1N=CC1CCNCS1)c1[c]cnnc1 + [H] | 4.809
C-H: O=C(Cn1nnnc1N=CC1CCNCS1)c1c[c]nnc1 + [H] | 4.739
C-H: O=C(Cn1nnnc1N=CC1CCNCS1)c1[c]nncc1 + [H] | 4.691
C-N: O=C(Cn1[c]nnn1)c1ccnnc1 + [N]=CC1CCNCS1 | 4.555
C-H: O=C(Cn1nnnc1N=[C]C1CCNCS1)c1ccnnc1 + [H] | 4.403
C-H: O=C(Cn1nnnc1N=CC1[CH]CNCS1)c1ccnnc1 + [H] | 4.297
C-C: O=[C]Cn1nnnc1N=CC1CCNCS1 + [c]1ccnnc1 | 4.188
N-H: O=C(Cn1nnnc1N=CC1CC[N]CS1)c1ccnnc1 + [H] | 4.126
C-H: O=C([CH]n1nnnc1N=CC1CCNCS1)c1ccnnc1 + [H] | 3.937
C-H: O=C(Cn1nnnc1N=CC1CCN[CH]S1)c1ccnnc1 + [H] | 3.935
C-C: [CH]=Nc1nnnn1CC(=O)c1ccnnc1 + [CH]1CCNCS1 | 3.913
C-N: [CH2]C(=O)c1ccnnc1 + C(=NC1=NN=N[N]1)C1CCNCS1 | 3.647
C-C: O=[C]c1ccnnc1 + [CH2]n1nnnc1N=CC1CCNCS1 | 3.418
C-H: O=C(Cn1nnnc1N=C[C]1CCNCS1)c1ccnnc1 + [H] | 3.241